Calculated bond lengths and angles (gas phase, atoms numbered as in the SMILES, hydrogens last)

**C1C[C@H]2CCO[C@H]2[C@@H]2[C@H](OC[C@@H]3C[C@H]4OCC[C@@H]4CN3)CN[C@H]2C1**

bond: length (Å)
C1-C2: 1.529
C2-C3: 1.530
C3-C4: 1.531
C4-C5: 1.524
C5-O6: 1.430
O6-C7: 1.436
C7-C8: 1.515
C8-C9: 1.564
C9-O10: 1.412
O10-C11: 1.420
C11-C12: 1.524
C12-C13: 1.540
C13-C14: 1.507
C14-O15: 1.421
O15-C16: 1.435
C16-C17: 1.547
C17-C18: 1.521
C18-C19: 1.511
C19-N20: 1.467
C9-C21: 1.524
C21-N22: 1.454
N22-C23: 1.462
C23-C24: 1.518
C24-C1: 1.526
C7-C3: 1.531
C23-C8: 1.536
N20-C12: 1.467
C18-C14: 1.511

angle: value (degrees)
C2-C1-C24: 115.7
C1-C2-C3: 113.5
C2-C3-C4: 113.3
C2-C3-C7: 114.6
C4-C3-C7: 99.6
C3-C4-C5: 102.9
C4-C5-O6: 106.0
C5-O6-C7: 109.8
O6-C7-C8: 108.0
O6-C7-C3: 105.0
C8-C7-C3: 117.1
C7-C8-C9: 114.9
C7-C8-C23: 113.2
C9-C8-C23: 104.3

**CCc1cccc2ccc(C(N)=O)cc12**

bond: length (Å)
C1-C2: 1.529
C2-C3: 1.505
C3:C4: 1.375
C4:C5: 1.412
C5:C6: 1.369
C6:C7: 1.416
C7:C8: 1.417
C8:C9: 1.369
C9:C10: 1.415
C10-C11: 1.495
C11-N12: 1.367
C11=O13: 1.217
C10:C14: 1.374
C14:C15: 1.415
C15:C3: 1.429
C15:C7: 1.421

angle: value (degrees)
C1-C2-C3: 112.4
C2-C3-C4: 120.2
C2-C3-C15: 121.1
C4-C3-C15: 118.7
C3-C4-C5: 121.8
C4-C5-C6: 120.3
C5-C6-C7: 120.1
C6-C7-C8: 121.2
C6-C7-C15: 119.6
C8-C7-C15: 119.2
C7-C8-C9: 121.1
C8-C9-C10: 120.0
C9-C10-C11: 122.8
C9-C10-C14: 119.9

**C=C[C@H](S/C=C/C=O)C(=O)OC**

bond: length (Å)
C1=C2: 1.331
C2-C3: 1.493
C3-S4: 1.831
S4-C5: 1.735
C5=C6: 1.343
C6-C7: 1.461
C7=O8: 1.212
C3-C9: 1.512
C9=O10: 1.206
C9-O11: 1.333
O11-C12: 1.435

angle: value (degrees)
C1-C2-C3: 122.7
C2-C3-S4: 112.8
C2-C3-C9: 112.3
S4-C3-C9: 108.1
C3-S4-C5: 101.7
S4-C5-C6: 123.0
C5-C6-C7: 119.2
C6-C7-O8: 124.2
C3-C9-O10: 124.1
C3-C9-O11: 111.5
O10-C9-O11: 124.4
C9-O11-C12: 114.5

**C=C[C@H](S/C=C\C=O)C(=O)OC**

bond: length (Å)
C1=C2: 1.331
C2-C3: 1.496
C3-S4: 1.842
S4-C5: 1.729
C5=C6: 1.350
C6-C7: 1.453
C7=O8: 1.220
C3-C9: 1.511
C9=O10: 1.207
C9-O11: 1.334
O11-C12: 1.434

angle: value (degrees)
C1-C2-C3: 122.6
C2-C3-S4: 107.2
C2-C3-C9: 114.2
S4-C3-C9: 108.5
C3-S4-C5: 98.8
S4-C5-C6: 124.6
C5-C6-C7: 121.4
C6-C7-O8: 122.6
C3-C9-O10: 123.4
C3-C9-O11: 112.5
O10-C9-O11: 124.1
C9-O11-C12: 114.6